Distorted molecules, computed positions (Å) and forces (eV/Å, ±0.009). Atoms in the order of the SMILES, hydrogens last

C#CCC[C@@H](CO)P(C)C

Energy above the relaxed shape: 1.233 eV

{"atoms": ["C", "C", "C", "C", "C", "C", "O", "P", "C", "C", "H", "H", "H", "H", "H", "H", "H", "H", "H", "H", "H", "H", "H", "H", "H"],
 "positions": [[3.853, -0.802, -1.926], [2.859, -0.854, -1.226], [1.719, -0.882, -0.368], [0.547, -0.417, -1.107], [-0.793, -0.301, -0.2], [-1.363, -1.658, 0.072], [-0.626, -2.435, 0.921], [-0.631, 0.753, 1.225], [-2.308, 1.321, 1.482], [0.169, 2.265, 0.616], [4.727, -0.826, -2.629], [1.495, -1.926, -0.051], [1.946, -0.375, 0.516], [0.358, -1.064, -1.877], [0.747, 0.601, -1.555], [-1.533, 0.269, -1.031], [-2.458, -1.502, 0.434], [-1.524, -2.151, -0.91], [-0.415, -1.924, 1.668], [-2.299, 1.951, 2.353], [-2.649, 1.77, 0.566], [-2.912, 0.398, 1.801], [-0.348, 2.641, -0.275], [1.2, 2.073, 0.293], [0.145, 3.03, 1.337]],
 "forces": [[0.666, -0.168, -0.847], [2.225, -0.122, -1.073], [0.261, -2.518, 0.105], [-1.988, 3.773, 2.039], [-0.107, 1.693, -4.903], [-3.396, 0.752, -0.916], [0.258, -1.846, -0.828], [1.31, -0.258, 1.801], [-0.735, -1.983, 0.648], [0.089, -0.758, -1.931], [-1.553, 0.11, 1.312], [0.431, 0.544, -0.152], [0.108, 1.12, 1.417], [-0.659, -1.577, -2.003], [-0.25, -1.016, 0.423], [1.37, -1.463, 2.131], [1.497, -0.334, -0.163], [0.493, -0.12, 0.696], [0.443, 0.984, 1.554], [-0.193, 0.645, 0.103], [-0.673, 0.344, -0.093], [0.573, 1.372, -0.766], [-0.068, -0.001, 0.032], [-0.173, 0.031, 0.342], [0.074, 0.793, 1.075]]}

C=C[C@@H](O/C=C\C(C)C)B(O)O

Energy above the relaxed shape: 1.831 eV

{"atoms": ["C", "C", "C", "O", "C", "C", "C", "C", "C", "B", "O", "O", "H", "H", "H", "H", "H", "H", "H", "H", "H", "H", "H", "H", "H", "H", "H"],
 "positions": [[-0.547, 1.39, -2.372], [0.389, 0.532, -2.776], [0.981, -0.549, -1.921], [0.545, -0.478, -0.562], [1.129, 0.508, 0.185], [0.658, 0.87, 1.375], [-0.572, 0.322, 2.033], [-0.417, -0.156, 3.386], [-1.569, 1.446, 2.311], [0.581, -1.994, -2.456], [0.887, -2.313, -3.738], [-0.045, -2.88, -1.644], [-0.943, 2.132, -3.05], [-0.933, 1.368, -1.364], [0.759, 0.562, -3.794], [2.075, -0.461, -1.952], [2.011, 0.956, -0.256], [1.216, 1.633, 1.906], [-1.035, -0.392, 1.35], [0.273, 0.28, 4.025], [0.471, -1.232, 3.139], [-1.106, -0.797, 3.814], [-1.849, 1.96, 1.392], [-2.473, 1.055, 2.778], [-1.131, 2.182, 2.988], [0.609, -3.204, -3.966], [-0.172, -2.491, -0.773]],
 "forces": [[0.004, -0.009, -0.022], [-0.011, 0.004, 0.037], [-0.009, -0.005, -0.043], [0.006, 0.034, 0.051], [-0.077, -0.092, -0.041], [0.066, -0.088, 0.379], [-1.328, 1.981, -1.074], [5.414, -6.38, -1.393], [-0.575, 0.908, -1.115], [0.004, 0.007, 0.038], [-0.001, -0.036, -0.035], [-0.001, 0.014, 0.002], [0.003, -0.003, 0.006], [0.001, 0.007, 0.005], [0.004, -0.003, -0.012], [0.007, 0.0, 0.002], [-0.013, 0.024, 0.011], [-0.005, -0.005, -0.007], [0.042, -0.152, 0.298], [0.557, 1.631, 1.267], [-1.973, 2.356, 0.806], [-2.011, -0.353, 0.927], [-0.164, 0.189, -0.01], [0.033, -0.011, -0.036], [0.018, -0.033, -0.042], [0.003, 0.03, 0.009], [0.003, -0.012, -0.007]]}

C=C[C@@H](C[C@H](C=C)[C@@H]1CO1)C(=O)O

Energy above the relaxed shape: 2.193 eV

{"atoms": ["C", "C", "C", "C", "C", "C", "C", "C", "C", "O", "C", "O", "O", "H", "H", "H", "H", "H", "H", "H", "H", "H", "H", "H", "H", "H", "H"],
 "positions": [[2.856, 0.151, -2.421], [2.393, -0.594, -1.319], [1.296, 0.053, -0.543], [-0.05, -0.722, -0.518], [-1.191, -0.213, 0.29], [-2.287, -1.051, 0.254], [-2.936, -1.701, 1.352], [-1.57, 1.231, -0.028], [-1.022, 2.432, 0.562], [-2.406, 1.979, 0.82], [1.775, 0.132, 0.942], [1.907, 1.147, 1.617], [1.994, -1.045, 1.417], [3.562, -0.344, -2.883], [2.628, 1.201, -2.524], [2.519, -1.601, -1.157], [0.994, 1.02, -0.776], [-0.411, -0.716, -1.641], [0.11, -1.773, -0.251], [-0.918, -0.078, 1.417], [-2.788, -1.187, -0.713], [-2.418, -1.619, 2.347], [-3.728, -2.33, 1.284], [-1.902, 1.263, -1.12], [-0.926, 3.304, -0.038], [-0.332, 2.376, 1.329], [2.363, -1.032, 2.346]],
 "forces": [[-3.238, -0.693, 5.541], [-1.437, 5.087, -3.52], [-0.483, -1.686, 3.505], [0.412, -0.95, -3.178], [3.018, 3.984, 4.279], [-6.209, -4.543, 2.063], [5.497, 3.613, -1.389], [-0.744, -0.805, -3.038], [-1.46, -0.358, -1.041], [1.028, 0.164, 0.336], [-0.571, 3.083, -0.233], [-0.151, -0.844, -0.992], [1.09, -2.791, 1.943], [3.582, -1.712, -3.219], [-0.006, -0.22, -0.201], [0.847, -2.05, 0.212], [0.388, 1.872, -0.943], [0.616, -0.193, 1.861], [0.059, 0.171, -0.13], [0.097, -0.633, -1.502], [0.201, 0.008, 0.144], [-0.752, -0.006, -1.008], [-2.257, -1.539, -0.519], [0.409, 0.34, 1.189], [-0.231, 0.596, -0.431], [0.975, -0.338, 1.721], [-0.682, 0.445, -1.451]]}

CP(C)[C@@H]1COC(=O)[C@H]1C(=O)O

Energy above the relaxed shape: 11.760 eV

{"atoms": ["C", "P", "C", "C", "C", "O", "C", "O", "C", "C", "O", "O", "H", "H", "H", "H", "H", "H", "H", "H", "H", "H", "H"],
 "positions": [[-0.239, 1.209, -2.168], [-1.155, -0.33, -1.263], [-0.52, -1.507, -2.313], [0.15, -0.534, 0.194], [0.164, -1.721, 0.787], [0.071, -1.46, 2.071], [0.334, -0.531, 2.459], [0.252, 0.004, 3.636], [-0.021, 0.647, 1.193], [0.55, 1.76, 1.302], [1.213, 2.263, 0.212], [0.671, 2.498, 2.664], [-0.663, 2.14, -1.601], [0.742, 1.192, -2.259], [-0.762, 1.144, -3.134], [-0.616, -2.554, -1.967], [0.536, -1.354, -2.507], [-0.996, -1.311, -3.348], [1.221, -0.315, -0.329], [-0.956, -2.177, 0.574], [0.571, -2.392, 0.33], [-1.108, 0.628, 1.306], [0.338, 1.875, 3.284]],
 "forces": [[-7.715, 0.405, 1.889], [1.683, 3.687, 2.241], [0.768, -2.348, -3.532], [3.395, 10.116, -8.415], [-11.285, 0.078, 1.171], [-4.155, -27.789, -4.089], [3.531, 31.5, 14.699], [1.122, -2.751, -3.084], [-5.556, -13.673, 0.741], [10.096, 14.003, -2.559], [-3.383, -1.969, 6.368], [-0.058, -0.851, -5.633], [1.177, -1.586, -1.219], [4.442, -0.313, -0.032], [0.342, 0.322, 0.073], [-0.413, 0.447, -0.486], [0.332, 0.052, 0.075], [0.434, -0.891, 1.545], [-2.209, -0.353, 0.899], [1.687, 0.565, 0.576], [6.458, -7.818, -3.2], [-0.163, 0.622, 0.838], [-0.53, -1.454, 1.134]]}

COC(=O)/C(C)=C/CC(C)=O

Energy above the relaxed shape: 0.331 eV

{"atoms": ["C", "O", "C", "O", "C", "C", "C", "C", "C", "C", "O", "H", "H", "H", "H", "H", "H", "H", "H", "H", "H", "H", "H"],
 "positions": [[-1.683, 1.404, 3.148], [-0.897, 0.746, 2.199], [-0.508, 1.465, 1.141], [-0.878, 2.614, 0.993], [0.305, 0.757, 0.108], [0.642, 1.579, -1.02], [0.706, -0.513, 0.355], [1.489, -1.376, -0.527], [0.555, -2.4, -1.212], [-0.217, -1.896, -2.368], [0.485, -3.505, -0.775], [-2.613, 1.726, 2.676], [-1.166, 2.258, 3.56], [-1.899, 0.706, 3.912], [1.291, 1.057, -1.772], [-0.187, 1.941, -1.576], [1.249, 2.492, -0.718], [0.307, -1.002, 1.242], [2.265, -1.932, 0.031], [2.012, -0.785, -1.323], [0.465, -1.768, -3.204], [-0.966, -2.609, -2.654], [-0.647, -0.962, -2.126]],
 "forces": [[-0.746, 0.999, -0.412], [1.138, -1.159, -0.549], [-0.989, 0.763, -0.293], [0.398, -0.274, 0.019], [-0.2, -1.46, 2.14], [2.947, 1.326, -1.889], [-1.018, 0.791, 0.436], [1.309, -0.181, -1.406], [0.956, 1.241, 0.596], [0.321, -0.754, -0.561], [-0.299, -1.527, 0.336], [0.082, 0.153, 0.18], [0.076, 0.26, 0.038], [-0.1, -0.731, 0.66], [-0.562, 0.243, 0.756], [-0.917, 0.346, -0.192], [-0.862, -0.975, -0.192], [0.183, 0.232, -0.018], [-0.513, 0.158, -0.208], [-0.436, -0.443, 0.635], [0.096, 0.166, -0.126], [-0.364, -0.253, -0.07], [-0.499, 1.08, 0.12]]}

C=C(C)C=C=CCc1ccccc1

Energy above the relaxed shape: 1.748 eV

{"atoms": ["C", "C", "C", "C", "C", "C", "C", "C", "C", "C", "C", "C", "C", "H", "H", "H", "H", "H", "H", "H", "H", "H", "H", "H", "H", "H", "H"],
 "positions": [[-4.578, 0.341, -1.091], [-3.261, 0.297, -0.985], [-2.664, 1.3, 0.121], [-2.402, -0.526, -1.726], [-1.124, -0.514, -1.669], [0.251, -0.606, -1.606], [1.02, -1.412, -0.653], [1.887, -0.654, 0.362], [1.302, 0.168, 1.285], [2.162, 0.828, 2.211], [3.493, 0.744, 2.108], [4.027, -0.018, 1.1], [3.229, -0.757, 0.293], [-5.026, -0.406, -1.884], [-5.315, 0.866, -0.599], [-1.819, 1.825, -0.288], [-2.13, 0.612, 0.854], [-3.337, 1.812, 0.629], [-2.896, -1.11, -2.489], [0.854, 0.123, -2.168], [0.298, -2.067, -0.148], [1.593, -2.174, -1.256], [0.212, 0.147, 1.349], [1.679, 1.44, 2.928], [4.071, 1.274, 2.73], [5.14, -0.131, 1.019], [3.746, -1.382, -0.496]],
 "forces": [[-0.699, -3.912, -3.926], [-0.358, 4.024, 3.894], [3.936, -5.756, -2.428], [-1.295, -0.719, -1.457], [6.023, -0.511, 0.424], [-3.18, 2.089, -0.635], [0.106, -2.337, 0.425], [-2.338, -0.915, -1.872], [0.365, 0.097, 1.347], [-3.571, -0.268, -1.003], [-0.293, -1.069, -1.715], [2.912, -0.389, 0.596], [2.449, -1.31, -2.311], [0.683, 1.441, 1.493], [-0.829, 1.404, 1.293], [-0.057, 0.802, -0.285], [-0.717, 0.698, -0.533], [-3.074, 2.517, 1.789], [-0.017, -0.409, -0.111], [-0.511, -0.283, -0.075], [0.132, 0.248, 0.325], [0.107, 0.947, 0.658], [0.362, 0.492, 0.158], [-0.131, 0.485, 0.779], [2.139, 1.729, 2.169], [-1.203, 0.254, 0.02], [-0.941, 0.652, 0.98]]}